Geometry and vibrations, calculated (gas phase, Å, at the energy minimum):

**O=[N+]([O-])COCCO, C3H7NO4**

15
O=[N+]([O-])COCCO C3H7NO4
O 2.35 0.92 0.48
N 2.39 0.15 -0.46
O 3.38 -0.36 -0.94
C 1.08 -0.25 -1.14
O -0.01 0.33 -0.57
C -0.45 -0.29 0.65
C -1.77 0.35 1.01
O -2.75 0.11 0.02
H 1.08 -1.34 -1.09
H 1.19 0.09 -2.16
H -0.58 -1.36 0.47
H 0.29 -0.13 1.43
H -1.62 1.42 1.17
H -2.13 -0.09 1.93
H -2.43 0.49 -0.80

Frequencies (harmonic, cm-1): 35, 50, 102, 158, 272, 315, 353, 371, 475, 572, 591, 712, 853, 898, 920, 1028, 1107, 1116, 1138, 1235, 1244, 1280, 1311, 1372, 1394, 1406, 1421, 1444, 1492, 1504, 1509, 1633, 3028, 3039, 3066, 3096, 3118, 3163, 3836
Zero-point energy: 73.9 kcal/mol
Entropy at 298.15 K (vibrations below 60 cm^-1 counted as 60): 384.1 J/(mol K)
Rotational constants (GHz): 6.428, 0.928, 0.860

**O=[N+]([O-])COCCl, C2H4ClNO3**

11
O=[N+]([O-])COCCl C2H4ClNO3
O -1.93 0.99 1.60
N -0.94 0.35 1.29
O -0.55 -0.67 1.81
C -0.16 0.92 0.11
O 1.02 0.26 -0.11
C 0.91 -0.95 -0.78
Cl 0.42 -0.73 -2.49
H -0.85 0.88 -0.73
H 0.05 1.95 0.39
H 1.89 -1.40 -0.78
H 0.17 -1.61 -0.33

Frequencies (harmonic, cm-1): 48, 65, 160, 243, 348, 466, 512, 578, 712, 731, 906, 999, 1005, 1117, 1197, 1282, 1322, 1359, 1378, 1413, 1492, 1519, 1634, 3090, 3118, 3185, 3205
Zero-point energy: 47.3 kcal/mol
Entropy at 298.15 K (vibrations below 60 cm^-1 counted as 60): 360.0 J/(mol K)
Rotational constants (GHz): 5.193, 1.092, 1.038

**O=[N+]([O-])COCc1ccc(C(F)(F)F)cc1, C9H8F3NO3**

24
O=[N+]([O-])COCc1ccc(C(F)(F)F)cc1 C9H8F3NO3
O 0.97 3.99 -1.35
N 0.42 3.19 -2.08
O 0.66 3.02 -3.27
C -0.66 2.28 -1.51
O -0.93 2.54 -0.20
C 0.02 2.00 0.73
C 0.04 0.50 0.71
C 1.22 -0.19 0.45
C 1.24 -1.58 0.43
C 0.07 -2.28 0.67
C 0.05 -3.78 0.62
F 1.27 -4.31 0.64
F -0.63 -4.30 1.66
F -0.56 -4.23 -0.49
C -1.12 -1.60 0.92
C -1.13 -0.22 0.94
H -1.54 2.49 -2.11
H -0.29 1.27 -1.71
H -0.31 2.37 1.70
H 1.01 2.41 0.52
H 2.13 0.36 0.26
H 2.16 -2.11 0.23
H -2.03 -2.16 1.11
H -2.05 0.32 1.14

Frequencies (harmonic, cm-1): 4, 19, 28, 47, 59, 131, 136, 193, 239, 303, 316, 354, 374, 407, 415, 473, 508, 525, 576, 585, 602, 643, 652, 706, 746, 774, 832, 860, 865, 898, 965, 980, 996, 1014, 1039, 1090, 1116, 1132, 1181, 1196, 1204, 1211, 1242, 1284, 1317, 1338, 1351, 1360, 1371, 1395, 1416, 1450, 1492, 1517, 1559, 1629, 1634, 1671, 3068, 3073, 3130, 3168, 3183, 3188, 3207, 3219
Zero-point energy: 106.7 kcal/mol
Entropy at 298.15 K (vibrations below 60 cm^-1 counted as 60): 505.8 J/(mol K)
Rotational constants (GHz): 1.293, 0.208, 0.200

**O=[N+]([O-])COCc1ccccc1, C8H9NO3**

21
O=[N+]([O-])COCc1ccccc1 C8H9NO3
O -3.25 1.12 1.04
N -2.50 0.51 1.79
O -2.81 -0.39 2.55
C -1.02 0.87 1.80
O -0.70 1.86 0.93
C -0.65 1.47 -0.46
C 0.28 0.32 -0.70
C -0.20 -0.91 -1.13
C 0.66 -1.98 -1.34
C 2.02 -1.82 -1.11
C 2.52 -0.60 -0.68
C 1.65 0.47 -0.47
H -0.52 -0.08 1.63
H -0.83 1.22 2.82
H -0.31 2.37 -0.97
H -1.66 1.23 -0.80
H -1.27 -1.03 -1.31
H 0.27 -2.93 -1.68
H 2.70 -2.65 -1.27
H 3.58 -0.47 -0.50
H 2.03 1.42 -0.13

Frequencies (harmonic, cm-1): 18, 30, 45, 104, 161, 256, 316, 350, 410, 412, 484, 514, 573, 621, 628, 704, 713, 762, 836, 865, 897, 931, 957, 993, 1003, 1011, 1019, 1049, 1102, 1122, 1175, 1197, 1201, 1244, 1277, 1315, 1338, 1363, 1373, 1398, 1418, 1489, 1491, 1518, 1534, 1628, 1636, 1655, 3073, 3077, 3133, 3165, 3173, 3178, 3190, 3200, 3210
Zero-point energy: 103.7 kcal/mol
Entropy at 298.15 K (vibrations below 60 cm^-1 counted as 60): 429.0 J/(mol K)
Rotational constants (GHz): 1.915, 0.542, 0.495

**O=[N+]([O-])c1ccc(COCC2CC2)cc1, C11H13NO3**

28
O=[N+]([O-])c1ccc(COCC2CC2)cc1 C11H13NO3
O -1.93 -0.21 -4.93
N -1.36 0.61 -4.22
O -0.75 1.58 -4.64
C -1.41 0.41 -2.77
C -2.11 -0.68 -2.27
C -2.14 -0.86 -0.89
C -1.50 0.03 -0.04
C -1.56 -0.16 1.46
O -0.36 0.20 2.10
C 0.67 -0.75 1.87
C 1.94 -0.24 2.46
C 2.77 0.71 1.64
C 3.23 -0.71 1.86
C -0.81 1.11 -0.57
C -0.76 1.31 -1.94
H -2.60 -1.36 -2.95
H -2.67 -1.71 -0.48
H -1.84 -1.19 1.69
H -2.33 0.49 1.88
H 0.38 -1.71 2.32
H 0.80 -0.91 0.80
H 1.93 -0.08 3.53
H 2.39 0.97 0.66
H 3.30 1.50 2.15
H 3.18 -1.39 1.02
H 4.07 -0.87 2.52
H -0.30 1.79 0.10
H -0.23 2.14 -2.38

Frequencies (harmonic, cm-1): 20, 26, 45, 57, 87, 132, 173, 194, 262, 281, 328, 353, 390, 417, 427, 468, 523, 554, 637, 659, 703, 755, 782, 810, 822, 852, 856, 866, 874, 928, 943, 984, 1001, 1005, 1030, 1036, 1053, 1067, 1080, 1120, 1132, 1134, 1146, 1193, 1202, 1211, 1226, 1228, 1287, 1300, 1326, 1342, 1378, 1386, 1394, 1446, 1461, 1476, 1495, 1517, 1523, 1533, 1585, 1650, 1656, 2981, 3001, 3020, 3084, 3144, 3150, 3179, 3183, 3199, 3232, 3234, 3234, 3245
Zero-point energy: 142.5 kcal/mol
Entropy at 298.15 K (vibrations below 60 cm^-1 counted as 60): 493.9 J/(mol K)
Rotational constants (GHz): 1.160, 0.277, 0.246

**O=[N+]([O-])c1ccc(COCCCl)cc1, C9H10ClNO3**

24
O=[N+]([O-])c1ccc(COCCCl)cc1 C9H10ClNO3
O 2.40 2.89 -2.75
N 1.30 2.45 -3.04
O 0.61 2.83 -3.97
C 0.77 1.36 -2.20
C 1.53 0.90 -1.14
C 1.02 -0.12 -0.35
C -0.24 -0.66 -0.62
C -0.78 -1.79 0.22
O -0.33 -1.76 1.56
C -0.92 -0.72 2.30
C -0.26 -0.67 3.65
Cl 1.43 -0.10 3.53
C -0.98 -0.17 -1.69
C -0.48 0.85 -2.50
H 2.49 1.34 -0.94
H 1.58 -0.49 0.50
H -0.44 -2.74 -0.18
H -1.88 -1.79 0.19
H -1.99 -0.92 2.44
H -0.81 0.24 1.80
H -0.78 0.03 4.31
H -0.23 -1.65 4.11
H -1.96 -0.58 -1.90
H -1.04 1.24 -3.33

Frequencies (harmonic, cm-1): 21, 34, 51, 59, 96, 134, 194, 250, 264, 282, 324, 346, 418, 431, 477, 525, 567, 637, 664, 699, 704, 752, 809, 839, 855, 870, 874, 979, 988, 1006, 1025, 1034, 1064, 1091, 1122, 1133, 1168, 1195, 1227, 1231, 1271, 1305, 1328, 1336, 1343, 1386, 1394, 1432, 1453, 1478, 1496, 1512, 1534, 1586, 1651, 1657, 2987, 3003, 3047, 3090, 3098, 3163, 3182, 3203, 3235, 3235
Zero-point energy: 115.6 kcal/mol
Entropy at 298.15 K (vibrations below 60 cm^-1 counted as 60): 484.1 J/(mol K)
Rotational constants (GHz): 1.159, 0.280, 0.238